Calculated proton affinities (isolated molecules, 298.15 K, ±0.5 kcal/mol)

CS(=O)(=O)C=CC=CC1CC1

ion formed: atom | proton affinity (kcal/mol)
- CS(=O)(=[OH+])C=CC=CC1CC1: O | 204.3

CSC=CC=CC(=O)O

- CSC=CC=CC(O)=[OH+]: O | 209.0
- C[SH+]C=CC=CC(=O)O: S | 195.4

CSC=CC=CC=O

- CSC=CC=CC=[OH+]: O | 216.7
- C[SH+]C=CC=CC=O: S | 192.9